## Vibrations (computed, gas phase, harmonic)

### C[S@](=O)CC[C@H](Cl)[C@H]1CO1, C6H11ClO2S

Vibrational wavenumbers, cm⁻¹: 35, 38, 69, 112, 161, 205, 216, 231, 248, 300, 340, 380, 393, 466, 494, 649, 703, 768, 825, 863, 873, 936, 948, 957, 977, 1018, 1088, 1104, 1112, 1130, 1160, 1175, 1212, 1225, 1250, 1285, 1301, 1333, 1355, 1384, 1448, 1458, 1462, 1475, 1494, 1535, 3042, 3050, 3056, 3096, 3110, 3120, 3126, 3137, 3148, 3160, 3219
Zero-point energy: 439 kJ/mol
Entropy at 298.15 K (vibrations below 60 cm^-1 counted as 60): 451.1 J/(mol K)
Rotational constants (GHz): 1.470, 0.589, 0.470

### C[S@](=O)CC[C@@H](Cl)[C@@H]1CO1, C6H11ClO2S

Vibrational wavenumbers, cm⁻¹: 35, 59, 79, 108, 122, 185, 208, 216, 241, 297, 336, 363, 386, 429, 508, 701, 709, 769, 822, 834, 869, 944, 950, 954, 978, 1064, 1078, 1094, 1115, 1139, 1161, 1174, 1200, 1231, 1255, 1285, 1306, 1333, 1347, 1379, 1448, 1458, 1462, 1475, 1504, 1536, 3043, 3044, 3052, 3093, 3106, 3120, 3123, 3138, 3149, 3160, 3219
Zero-point energy: 439 kJ/mol
Entropy at 298.15 K (vibrations below 60 cm^-1 counted as 60): 456.4 J/(mol K)
Rotational constants (GHz): 1.563, 0.480, 0.381

### O=S(=O)(Nc1ccccn1)c1ccncn1, C9H8N4O2S

Vibrational wavenumbers, cm⁻¹: 21, 26, 40, 114, 151, 161, 210, 283, 300, 317, 343, 366, 406, 416, 508, 517, 568, 587, 620, 639, 672, 687, 757, 763, 784, 793, 848, 863, 904, 952, 984, 986, 1005, 1010, 1015, 1022, 1072, 1086, 1119, 1155, 1170, 1178, 1211, 1235, 1260, 1296, 1312, 1321, 1394, 1417, 1447, 1481, 1486, 1517, 1600, 1609, 1630, 1644, 3184, 3186, 3198, 3205, 3219, 3235, 3242, 3545
Zero-point energy: 456 kJ/mol
Entropy at 298.15 K (vibrations below 60 cm^-1 counted as 60): 474.4 J/(mol K)
Rotational constants (GHz): 0.710, 0.408, 0.332

### C[S@](=O)[C@H](N)C(=O)NC[SiH3], C4H12N2O2SSi

Vibrational wavenumbers, cm⁻¹: 23, 48, 62, 90, 122, 178, 209, 230, 242, 265, 284, 295, 327, 356, 382, 480, 494, 579, 618, 682, 706, 748, 761, 793, 840, 897, 936, 951, 957, 962, 968, 978, 1058, 1067, 1132, 1202, 1230, 1271, 1280, 1304, 1325, 1397, 1450, 1464, 1470, 1603, 1652, 1740, 2251, 2258, 2270, 3043, 3046, 3060, 3121, 3153, 3172, 3474, 3482, 3613
Zero-point energy: 443 kJ/mol
Entropy at 298.15 K (vibrations below 60 cm^-1 counted as 60): 475.5 J/(mol K)
Rotational constants (GHz): 1.570, 0.598, 0.483